**Effects of one substituent, computed (gas phase, 298.15 K, machine-learned potential, ±2 kJ/mol)**

Bond dissociation enthalpy:

substituent	molecule	product	bond dissociation enthalpy (kJ/mol)
2-furyl	C=CCCOCOCc1ccco1	C=CCCOC[O] + [CH2]c1ccco1	287
4-aminophenyl	C=CCCOCOCc1ccc(N)cc1	C=CCCOC[O] + [CH2]c1ccc(N)cc1	303
phenyl	C=CCCOCOCc1ccccc1	C=CCCOC[O] + [CH2]c1ccccc1	304
silyl	C=CCCOCOC[SiH3]	C=CCCOC[O] + [CH2][SiH3]	329
acetamido	C=CCCOCOCNC(C)=O	C=CCCOC[O] + [CH2]NC(C)=O	341
H	C=CCCOCOC	C=CCCOC[O] + [CH3]	348

Deprotonation enthalpy:

substituent	molecule	product	deprotonation enthalpy (kJ/mol)
carboxy	CS(=O)(=O)COC(=O)NCC(=O)O	CS(=O)(=O)COC(=O)[N-]CC(=O)O	1372
nitro	CS(=O)(=O)COC(=O)NC[N+](=O)[O-]	CS(=O)(=O)COC(=O)[N-]C[N+](=O)[O-]	1377
chloro	CS(=O)(=O)COC(=O)NCCl	CS(=O)(=O)COC(=O)[N-]CCl	1394
trifluoromethyl	CS(=O)(=O)COC(=O)NCC(F)(F)F	CS(=O)(=O)COC(=O)[N-]CC(F)(F)F	1396
acetyl	CC(=O)CNC(=O)OCS(C)(=O)=O	CC(=O)C[N-]C(=O)OCS(C)(=O)=O	1412
hydroxymethyl	CS(=O)(=O)COC(=O)NCCO	CS(=O)(=O)COC(=O)[N-]CCO	1417
hydroxy	CS(=O)(=O)COC(=O)NCO	CS(=O)(=O)COC(=O)[N-]CO	1420
ethynyl	C#CCNC(=O)OCS(C)(=O)=O	C#CC[N-]C(=O)OCS(C)(=O)=O	1420
phenyl	CS(=O)(=O)COC(=O)NCc1ccccc1	CS(=O)(=O)COC(=O)[N-]Cc1ccccc1	1424
methoxy	COCNC(=O)OCS(C)(=O)=O	COC[N-]C(=O)OCS(C)(=O)=O	1427
methoxycarbonyl	COC(=O)CNC(=O)OCS(C)(=O)=O	COC(=O)C[N-]C(=O)OCS(C)(=O)=O	1432
H	CNC(=O)OCS(C)(=O)=O	C[N-]C(=O)OCS(C)(=O)=O	1443